Calculated reaction enthalpies from bond strengths (isolated molecules, 298.15 K, bond dissociation enthalpies in kcal/mol, ±0.6 kcal/mol)

CC(=O)Nc1cnc(Cl)cn1 + hydrogen fluoride, F -> fluoromethane, CF + O=CNc1cnc(Cl)cn1: ΔH 20.5 kcal/mol
  broken: C-C in CC(=O)Nc1cnc(Cl)cn1 89.6, F-H in hydrogen fluoride, F 136.3
  formed: C-F in fluoromethane, CF 110.3, C-H in O=CNc1cnc(Cl)cn1 95.1

CC(=O)Nc1cnc(NC(C)=O)cn1 + hydrogen chloride, Cl -> chloromethane, CCl + CC(=O)Nc1cnc(NC=O)cn1: ΔH 13.7 kcal/mol
  broken: C-C in CC(=O)Nc1cnc(NC(C)=O)cn1 89.2, Cl-H in hydrogen chloride, Cl 103.0
  formed: C-Cl in chloromethane, CCl 83.6, C-H in CC(=O)Nc1cnc(NC=O)cn1 94.9

CC(=O)Nc1cnc(OC(C)=O)cn1 + hydrogen sulfide, S -> CC(=O)OS + CC(=O)Nc1cnccn1: ΔH 19.4 kcal/mol
  broken: O-C in CC(=O)Nc1cnc(OC(C)=O)cn1 98.3, S-H in hydrogen sulfide, S 90.9
  formed: O-S in CC(=O)OS 61.0, C-H in CC(=O)Nc1cnccn1 108.8